## Tautomers (computed, isolated molecules, 298.15 K, machine-learned potential, ±2 kJ/mol)

tautomer A: tautomer B; ΔH (A to B) (kJ/mol); ΔG (A to B) (kJ/mol)
C=CCC=NOC(O)=CC#CC: C=CCC=NOC(=O)CC#CC; -58.5; -60.3
C=C(O)OC1CCC(C(=N)O)CC1: CC(=O)OC1CCC(C(N)=O)CC1; -169.2; -175.9
CC(=O)OC1CCC(=C(N)O)CC1: CC(=O)OC1CCC(C(N)=O)CC1; -99.9; -102.3
C=C(O)OC1CCC(=C(N)O)CC1: CC(=O)OC1CCC(C(N)=O)CC1; -210.3; -215.5
C=C(O)OC1CCC(C(N)=O)CC1: CC(=O)OC1CCC(C(N)=O)CC1; -110.0; -112.9
C[Si](C)(C)c1nc2c([nH]1)CC(=[N+]([O-])O)C(COc1cnon1)CC2: C[Si](C)(C)c1nc2c([nH]1)CC([N+](=O)[O-])C(COc1cnon1)CC2; -43.3; -41.4
C[Si](C)(C)c1nc2c([nH]1)CCC(COc1cnon1)C(=[N+]([O-])O)C2: C[Si](C)(C)c1nc2c([nH]1)CC([N+](=O)[O-])C(COc1cnon1)CC2; -46.5; -43.3
C[Si](C)(C)c1nc2c([nH]1)CCC(COc1cnon1)C([N+](=O)[O-])C2: C[Si](C)(C)c1nc2c([nH]1)CC([N+](=O)[O-])C(COc1cnon1)CC2; -2.2; 1.7
C#Cc1nc(=NC(C)=O)cc[nH]1: C#Cc1nccc(NC(C)=O)n1; -90.0; -88.6
C#Cc1nccc(=NC(=C)O)[nH]1: C#Cc1nccc(NC(C)=O)n1; -134.6; -138.2
C#Cc1nccc(NC(=C)O)n1: C#Cc1nccc(NC(C)=O)n1; -87.2; -91.2
C#Cc1nccc(=NC(C)=O)[nH]1: C#Cc1nccc(NC(C)=O)n1; -34.9; -37.0